Calculated enthalpies of isomers of C11H11BO4 (isolated molecules, 298.15 K, ±0.011 eV)

{"isomer": "C=C/C=C(/Oc1ccccc1)C(=O)B(O)O", "enthalpy_above_the_lowest_of_these_ev": 0.143}
{"isomer": "C=C/C=C(\\Oc1ccccc1)C(=O)B(O)O", "enthalpy_above_the_lowest_of_these_ev": 0.000}